**Electron affinities of radicals, computed (isolated molecules, 298.15 K, ±0.02 eV)**

radical,anion,electron affinity (eV)
COC(=O)c1csc([NH])n1,COC(=O)c1csc([NH-])n1,2.398
[CH2]S(=O)(=O)c1nc(C(=O)OC)cs1,[CH2-]S(=O)(=O)c1nc(C(=O)OC)cs1,2.861
COC(=O)c1nc(C([O])=O)cs1,COC(=O)c1nc(C(=O)[O-])cs1,3.832
[CH2]C(=O)c1csc(C(=O)OC)n1,[CH2-]C(=O)c1csc(C(=O)OC)n1,2.251